Reaction energies, computed (gas phase, 298.15 K, ±0.03 eV)

{"reaction": "NC(CC=O)C[N+](=O)[O-] + hydrogen peroxide (OO) ⇌ NC(CC(=O)O)C[N+](=O)[O-] + water (O)", "type": "oxidation of the C(=O)-H group with hydrogen peroxide", "reaction_enthalpy_ev": -3.855, "delta_g_ev": -3.784}
{"reaction": "NC(CC=O)C[N+](=O)[O-] + methane (C) ⇌ CC[N+](=O)[O-] + NCCC=O", "type": "exchange of groups with methane", "reaction_enthalpy_ev": 0.204, "delta_g_ev": 0.090}
{"reaction": "CC(=O)NC1=CCC1 + methane (C) ⇌ ethane (CC) + O=CNC1=CCC1", "type": "exchange of groups with methane", "reaction_enthalpy_ev": 0.382, "delta_g_ev": 0.377}
{"reaction": "CC(=O)NC1=CCC1 + water (O) ⇌ CC(=O)NC1CCC1O", "type": "addition of water to the C=C bond", "reaction_enthalpy_ev": -0.659, "delta_g_ev": -0.145}
{"reaction": "CS(=O)(=O)COC(=S)CCF + methane (C) ⇌ CC(=S)OCS(C)(=O)=O + CCF", "type": "exchange of groups with methane", "reaction_enthalpy_ev": 0.056, "delta_g_ev": -0.049}
{"reaction": "CS(=O)(=O)COC(=S)CCF + methane (C) ⇌ CCCF + CS(=O)(=O)COC=S", "type": "exchange of groups with methane", "reaction_enthalpy_ev": 0.372, "delta_g_ev": 0.265}